# Geometry (calculated, gas phase, Å, at the energy minimum)

28
C9H12F2N2O2S
C 0.075 -1.303 0.557
S 0.143 -3.029 0.844
F -1.638 -4.107 -2.517
C -0.606 -3.724 -1.720
H 1.528 -0.881 2.104
O 1.966 3.524 0.168
H -1.968 -2.955 -0.271
H -0.195 -2.796 -2.108
C 1.628 1.859 1.913
H 1.344 1.763 2.964
H 2.066 3.940 2.133
C -0.727 0.505 -0.538
C -1.653 1.058 -1.588
H -1.075 2.768 -0.954
H 1.376 3.050 -0.426
N -0.729 -0.821 -0.387
H 2.678 1.570 1.841
H -1.395 -4.612 0.042
F 0.344 -4.689 -1.806
H 0.431 3.613 1.560
O -1.555 2.450 -1.727
H -1.415 0.582 -2.541
C 0.808 0.886 1.108
H -2.671 0.759 -1.322
C -1.110 -3.619 -0.302
N -0.006 1.378 0.154
C 0.880 -0.474 1.341
C 1.476 3.305 1.475
SMILES: OCCc1cc(SCC(F)F)nc(CO)n1